Calculated electron affinities of radicals (isolated molecules, 298.15 K, ±0.5 kcal/mol)

| radical | anion | electron affinity (kcal/mol) |
| --- | --- | --- |
| O=C[C]1CCC1C(F)F | O=C[C-]1CCC1C(F)F | 46.1 |
| O=C[C]1CCC1c1ccc(C(F)(F)F)cc1 | O=C[C-]1CCC1c1ccc(C(F)(F)F)cc1 | 49.4 |
| [O]CC1CCC1[N+](=O)[O-] | O=[N+]([O-])C1CCC1C[O-] | 56.2 |